# Geometry, calculated (gas phase, Å, at the energy minimum)

27
C9H17N
H -1.3396 -0.9954 0.5227
H -1.0341 1.6201 -1.9867
H 2.6342 -0.9728 -3.6169
H -0.9189 -1.0908 -2.2654
H -1.4348 1.4178 2.3586
C 0.9047 -0.0147 -2.5987
C 2.1196 -0.8900 -2.6723
H -0.9415 -1.5326 2.9916
H 0.6311 0.4999 -3.5109
C 0.4691 0.5766 1.8694
H 0.1285 -0.9744 -0.8631
C -1.7425 -0.0238 0.8309
H 0.9670 0.9505 2.7639
H 2.1208 -1.7894 -2.0740
C 2.1838 0.4296 -1.9490
C -1.0306 0.7960 -1.2721
N -1.6727 1.0010 -0.1949
C -1.3134 -0.5358 3.2369
H -2.3823 -0.6148 3.4349
H -2.8009 -0.1678 1.0569
H 2.7428 1.2308 -2.4066
C -1.0293 0.4366 2.1003
H -0.8215 -0.2155 4.1551
H 2.2199 0.4064 -0.8693
C -0.2507 -0.4176 -1.7195
H 0.6819 1.2644 1.0518
H 0.9095 -0.3940 1.6263
SMILES: CC(C)C/N=C\CC1CC1